# Reaction thermochemistry, calculated (gas phase, 298.15 K, ±2 kJ/mol)

reaction: heat of reaction (kJ/mol), Gibbs energy of reaction (kJ/mol)
OOCC=CC1CO1 + bromine (BrBr) -> OOCC(Br)C(Br)C1CO1: -114, -66
OOCC=CC1CO1 + methane (C) -> C=CCOO + methyloxirane (CC1CO1): 19, 10
OOCC=CC1CO1 + 1,3-butadiene (C=CC=C) -> OOCC1CC=CCC1C1CO1: -169, -106
OOCC=CC1CO1 + water (O) -> OOCCC(O)C1CO1: -53, 2
OOCC=CCF + chlorine (ClCl) -> OOC(Cl)C=CCF + hydrogen chloride (Cl): -136, -133
OOCC=CCF + hydrogen bromide (Br) -> OOCCC(Br)CF: -76, -30
OOCC=CCF + hydrogen chloride (Cl) -> OOCC(Cl)CCF: -69, -23
OOCC=CCF + dimethyl sulfide (CSC) -> OCC=CCF + dimethyl sulfoxide (CS(C)=O): -188, -187
OOCC=CCl -> O=CC=CCl + water (O): -254, -297
OOCC=CCl + hydrogen ([H][H]) -> OCC=CCl + water (O): -316, -324
OOCC=CCl + hydrogen chloride (Cl) -> OOCCC(Cl)Cl: -60, -15
OOCC=CCl + hydrogen bromide (Br) -> OOCC(Br)CCl: -75, -28
OOCC=CF + hydrogen bromide (Br) -> OOCC(Br)CF: -70, -25
OOCC=CF + 1,3-butadiene (C=CC=C) -> OOCC1CC=CCC1F: -180, -114
OOCC=CF + water (O) -> OOCC(O)CF: -46, 1
OOCC=CF + hydrogen ([H][H]) -> OCC=CF + water (O): -316, -324
OOCC=Cc1ccc(Cl)cc1 + hydrogen ([H][H]) -> OOCCCc1ccc(Cl)cc1: -116, -78
OOCC=Cc1ccc(Cl)cc1 + hydrogen ([H][H]) -> OCC=Cc1ccc(Cl)cc1 + water (O): -316, -325
OOCC=Cc1ccc(Cl)cc1 + water (O) -> OOCC(O)Cc1ccc(Cl)cc1: -41, 8
OOCC=Cc1ccc(Cl)cc1 + bromine (BrBr) -> OOCC(Br)C(Br)c1ccc(Cl)cc1: -100, -50
C#CC=CCS + water (O) -> C#CC(O)CCS: -23, 27
C#CC=CCS + hydrogen chloride (Cl) -> C#CC(Cl)CCS: -40, 6
C#CC=CCS + hydrogen bromide (Br) -> C#CC(Br)CCS: -50, -4
C#CC=CCS + chlorine (ClCl) -> C#CC=CC(S)Cl + hydrogen chloride (Cl): -111, -108
C#CCC=CCS + hydrogen bromide (Br) -> C#CCCC(Br)CS: -76, -29
C#CCC=CCS + methane (C) -> acetylene (C#C) + CCC=CCS: 27, 27
C#CCC=CCS + 1,3-butadiene (C=CC=C) -> C#CCC1CC=CCC1CS: -169, -104
C#CCC=CCS + hydrogen bromide (Br) -> C#CCC(Br)CCS: -75, -28
CC(=O)NC=CCS + water (O) -> acetic acid (CC(=O)O) + NC=CCS: 14, 10
CC(=O)NC=CCS + hydrogen bromide (Br) -> CC(=O)NCC(Br)CS: -75, -25
CC(=O)NC=CCS + chlorine (ClCl) -> CC(=O)NC=CC(S)Cl + hydrogen chloride (Cl): -113, -112
CC(=O)NC=CCS + methane (C) -> C=CNC(C)=O + CCS: 20, 12